# Conformers of [SiH3]/C=C\OC[SiH3], calculated (gas phase, atoms numbered as in the SMILES, hydrogens last, ±0.4 kJ/mol)

conformer,shape,energy above the lowest (kJ/mol)
1,C2-C3-O4-C5 171°; C3-O4-C5-Si6 177°,0.00
2,C2-C3-O4-C5 -167°; C3-O4-C5-Si6 84°,3.51
3,C2-C3-O4-C5 160°; C3-O4-C5-Si6 -87°,3.72
4,C2-C3-O4-C5 0°; C3-O4-C5-Si6 -180°,3.86
5,C2-C3-O4-C5 -6°; C3-O4-C5-Si6 -85°,9.15